**Reaction thermochemistry, computed (isolated molecules, 298.15 K, from a machine-learned potential, ±0.8 kcal/mol)**

reaction: type | reaction enthalpy (kcal/mol)
- COc1ccc(C=NOC(C)=O)cc1 + chlorine, ClCl -> COc1ccc(C=NOC(C)=O)cc1Cl + hydrogen chloride, Cl: chlorination of the aromatic ring | -27.1
- COc1ccc(C=NOC(C)=O)cc1 + nitric acid, O[N+](=O)[O-] -> COc1ccc(C=NOC(C)=O)c([N+](=O)[O-])c1 + water, O: nitration of the aromatic ring with nitric acid | -26.0
- COc1ccc(C=NOC(C)=O)cc1 + methane, C -> ethane, CC + COc1ccc(C=NOC=O)cc1: exchange of groups with methane | 8.4
- COc1ccc(C=NOC(C)=O)cc1 + chlorine, ClCl -> CC(=O)ON=Cc1ccc(OCCl)cc1 + hydrogen chloride, Cl: chlorination of a saturated carbon | -29.7